# Computed reaction thermochemistry (isolated molecules, 298.15 K, ±0.02 eV)

| reaction | type | reaction enthalpy (eV) |
| --- | --- | --- |
| COC1CC(N)OC1=O + ClCl = NC1CC(OCCl)C(=O)O1 + Cl | chlorination of a saturated carbon | -1.260 |
| COC1CC(N)OC1=O + ClCl = COC1(Cl)CC(N)OC1=O + Cl | chlorination of a saturated carbon | -1.360 |
| NC(O)([SiH3])CO = NC([SiH3])=CO + O | loss of water | 0.147 |
| NC(O)([SiH3])CO + ClCl = NC(O)([SiH3])C(O)Cl + Cl | chlorination of a saturated carbon | -1.588 |
| O=CCC=CCO + [H][H] = OCC=CCCO | hydrogenation of the C=O bond | -0.777 |
| O=CCC=CCO + C = CC=CCO + CC=O | exchange of groups with methane | 0.064 |
| CCC(=O)CSC + C#N = CCC(O)(C#N)CSC | addition of hydrogen cyanide to the carbonyl group | -0.524 |
| CCC(=O)CSC + O = CCC(O)(O)CSC | hydration of the carbonyl group | -0.284 |
| CN(C)C1(F)CCCC1 + ClCl = CN(CCl)C1(F)CCCC1 + Cl | chlorination of a saturated carbon | -1.374 |
| CN(C)C1(F)CCCC1 + ClCl = CN(C)C1(F)CCC(Cl)C1 + Cl | chlorination of a saturated carbon | -1.363 |